Interaction energies, computed (isolated molecules, molecules kept rigid in the shapes that they have in contact, zero with the same shapes far apart, ±0.4 kJ/mol)

O and N, H···N:

distance (Å),interaction energy (kJ/mol)
1.58,-9.4
1.78,-24.1
1.98,-27.3
2.18,-25.6
2.38,-22.3
2.68,-16.9
2.98,-12.6
3.48,-7.7
3.98,-4.8
4.98,-2.2
5.98,-1.1
7.98,-0.4

CB(C)CS and CF, S···C:

distance (Å),interaction energy (kJ/mol)
3.44,-6.2
3.64,-12.2
3.84,-13.5
4.04,-12.8
4.24,-11.3
4.54,-8.8
4.84,-6.6
5.34,-4.1
5.84,-2.5
6.84,-1.1
7.84,-0.5
9.84,-0.2

OC/C=C/P and NC=O, H···O:

distance (Å),interaction energy (kJ/mol)
1.48,-6.8
1.68,-26.3
1.88,-30.4
2.08,-28.3
2.28,-24.3
2.58,-18.1
2.88,-13.2
3.38,-7.9
3.88,-4.9
4.88,-2.2
5.88,-1.1
7.88,-0.4

CCO[SiH3] and C#C, O···H:

distance (Å),interaction energy (kJ/mol)
1.79,-4.8
1.99,-12.1
2.19,-13.8
2.39,-13.0
2.59,-11.3
2.89,-8.6
3.19,-6.4
3.69,-3.9
4.19,-2.4
5.19,-1.1
6.19,-0.5
8.19,-0.2

N#C[C@@H](O)CBr and Cc1ccccc1, H···C:

distance (Å),interaction energy (kJ/mol)
1.95,-17.0
2.15,-30.2
2.35,-33.3
2.55,-31.6
2.75,-28.0
3.05,-22.0
3.35,-16.9
3.85,-10.8
4.35,-7.0
5.35,-3.2
6.35,-1.6
8.35,-0.5

CSCC=O and Clc1ccccc1, O···C:

distance (Å),interaction energy (kJ/mol)
2.79,-11.4
2.99,-17.3
3.19,-18.7
3.39,-17.9
3.59,-16.2
3.89,-13.1
4.19,-10.4
4.69,-6.9
5.19,-4.6
6.19,-2.1
7.19,-1.1
9.19,-0.4